Enthalpies of isomers, calculated (isolated molecules, 298.15 K)

C10H12 (±0.8 kJ/mol):

| isomer | relative enthalpy (kJ/mol) |
| --- | --- |
| C/C=C\Cc1ccccc1 | 5 |
| C/C=C/Cc1ccccc1 | 0 |

C9H10N4O3 (±3 kJ/mol):

| isomer | relative enthalpy (kJ/mol) |
| --- | --- |
| NC(=O)[C@@]1([N+](=O)[O-])CCNc2ccncc21 | 363 |
| N#Cc1cnc(OC(=O)N2CCCOC2)[nH]1 | 195 |
| CC(=O)Nc1ccc2nonc2c1NCO | 367 |
| CCc1ccnc(OCc2noc(O)n2)n1 | 272 |
| C#C[C@@H]1O[C@@H]1NC(=O)[C@H](OC)c1nnc[nH]1 | 507 |
| CC(=O)N(C(N)=O)c1cccnc1C(N)=O | 0 |
| CC(=O)c1cc(C=O)cc(N(N)/C=N/O)n1 | 417 |
| O=[N+]([O-])[C@@H]1CCO[C@H]1/C=N/c1cnccn1 | 539 |

C15H18F2O4S (±1.3 kJ/mol):

| isomer | relative enthalpy (kJ/mol) |
| --- | --- |
| C=C[C@@]1(O)CC[C@@H](Oc2cccc(S(C)(=O)=O)c2C(F)F)C1 | 0 |
| C=C[C@@]1(O)CC[C@H](Oc2cccc(S(C)(=O)=O)c2C(F)F)C1 | 8 |

C10H20N2 (±0.9 kJ/mol):

| isomer | relative enthalpy (kJ/mol) |
| --- | --- |
| C1CC[C@@H]2NCNCCC[C@H]2C1 | 21 |
| C1CC[C@@H]2NCNCCC[C@@H]2C1 | 0 |

C5H10O3S (±0.8 kJ/mol):

| isomer | relative enthalpy (kJ/mol) |
| --- | --- |
| C[S@@](=O)[C@@H](O)C[C@H]1CO1 | 1 |
| C[S@@](=O)[C@H](O)C[C@H]1CO1 | 2 |
| C[S@@](=O)[C@@H](O)C[C@@H]1CO1 | 4 |
| C[S@@](=O)[C@H](O)C[C@@H]1CO1 | 0 |

C6H8F3NO3 (±1 kJ/mol):

| isomer | relative enthalpy (kJ/mol) |
| --- | --- |
| COCCC(=O)O/N=C/C(F)(F)F | 0 |
| COCCC(=O)O/N=C\C(F)(F)F | 8 |